**Calculated bond lengths and angles (isolated molecules, atoms numbered as in the SMILES, hydrogens last)**

N#Cc1ccccc1S

bond: length (Å)
- N1#C2: 1.159
- C2-C3: 1.431
- C3:C4: 1.399
- C4:C5: 1.384
- C5:C6: 1.393
- C6:C7: 1.386
- C7:C8: 1.397
- C8-S9: 1.754
- C8:C3: 1.403

angle: value (degrees)
- N1-C2-C3: 178.3
- C2-C3-C4: 119.3
- C2-C3-C8: 120.2
- C4-C3-C8: 120.5
- C3-C4-C5: 120.3
- C4-C5-C6: 119.4
- C5-C6-C7: 120.7
- C6-C7-C8: 120.7
- C7-C8-S9: 117.4
- C7-C8-C3: 118.5
- S9-C8-C3: 124.2

C=C(C)COC(=O)C[Si](C)(C)C

bond: length (Å)
- C1=C2: 1.333
- C2-C3: 1.498
- C2-C4: 1.495
- C4-O5: 1.440
- O5-C6: 1.349
- C6=O7: 1.207
- C6-C8: 1.489
- C8-Si9: 1.895
- Si9-C10: 1.866
- Si9-C11: 1.865
- Si9-C12: 1.862

angle: value (degrees)
- C1-C2-C3: 123.3
- C1-C2-C4: 120.4
- C3-C2-C4: 116.3
- C2-C4-O5: 107.6
- C4-O5-C6: 114.7
- O5-C6-O7: 122.9
- O5-C6-C8: 111.5
- O7-C6-C8: 125.5
- C6-C8-Si9: 111.1
- C8-Si9-C10: 108.8
- C8-Si9-C11: 107.4
- C8-Si9-C12: 108.7
- C10-Si9-C11: 110.4
- C10-Si9-C12: 110.5

Nc1ncc(S)cn1

bond: length (Å)
- N1-C2: 1.356
- C2:N3: 1.342
- N3:C4: 1.327
- C4:C5: 1.392
- C5-S6: 1.767
- C5:C7: 1.392
- C7:N8: 1.327
- N8:C2: 1.342

angle: value (degrees)
- N1-C2-N3: 116.6
- N1-C2-N8: 116.7
- N3-C2-N8: 126.7
- C2-N3-C4: 115.8
- N3-C4-C5: 123.0
- C4-C5-S6: 122.1
- C4-C5-C7: 115.8
- S6-C5-C7: 122.1
- C5-C7-N8: 123.0
- C7-N8-C2: 115.8

C[S@](=O)[C@@H](O)C(=O)Cc1cccs1

bond: length (Å)
- C1-S2: 1.797
- S2=O3: 1.485
- S2-C4: 1.867
- C4-O5: 1.386
- C4-C6: 1.515
- C6=O7: 1.215
- C6-C8: 1.505
- C8-C9: 1.501
- C9:C10: 1.369
- C10:C11: 1.421
- C11:C12: 1.366
- C12:S13: 1.711
- S13:C9: 1.719

angle: value (degrees)
- C1-S2-O3: 107.2
- C1-S2-C4: 97.2
- O3-S2-C4: 108.1
- S2-C4-O5: 107.7
- S2-C4-C6: 110.6
- O5-C4-C6: 111.3
- C4-C6-O7: 117.7
- C4-C6-C8: 119.0
- O7-C6-C8: 123.3
- C6-C8-C9: 111.6
- C8-C9-C10: 127.0
- C8-C9-S13: 121.9
- C10-C9-S13: 111.1
- C9-C10-C11: 112.9

CC(=O)CC[C@](N)(Br)C#N

bond: length (Å)
- C1-C2: 1.505
- C2=O3: 1.211
- C2-C4: 1.514
- C4-C5: 1.515
- C5-C6: 1.524
- C6-N7: 1.411
- C6-Br8: 2.032
- C6-C9: 1.466
- C9#N10: 1.156

angle: value (degrees)
- C1-C2-O3: 122.3
- C1-C2-C4: 116.1
- O3-C2-C4: 121.6
- C2-C4-C5: 111.8
- C4-C5-C6: 114.9
- C5-C6-N7: 110.9
- C5-C6-Br8: 107.7
- C5-C6-C9: 112.0
- N7-C6-Br8: 112.2
- N7-C6-C9: 109.9
- Br8-C6-C9: 103.9
- C6-C9-N10: 177.9

O=C1CC[C@H](F)C[C@H]1Cc1ccccc1

bond: length (Å)
- O1=C2: 1.212
- C2-C3: 1.511
- C3-C4: 1.531
- C4-C5: 1.514
- C5-F6: 1.400
- C5-C7: 1.514
- C7-C8: 1.535
- C8-C9: 1.527
- C9-C10: 1.504
- C10:C11: 1.396
- C11:C12: 1.389
- C12:C13: 1.392
- C13:C14: 1.389
- C14:C15: 1.392
- C8-C2: 1.518
- C15:C10: 1.394

angle: value (degrees)
- O1-C2-C3: 122.5
- O1-C2-C8: 122.7
- C3-C2-C8: 114.8
- C2-C3-C4: 110.3
- C3-C4-C5: 111.2
- C4-C5-F6: 108.2
- C4-C5-C7: 112.5
- F6-C5-C7: 108.3
- C5-C7-C8: 112.5
- C7-C8-C9: 112.6
- C7-C8-C2: 109.2
- C9-C8-C2: 111.8
- C8-C9-C10: 112.4
- C9-C10-C11: 120.4